Computed geometry and vibrations (isolated molecules, Å, at the energy minimum):

**O=C(OCSc1cc(C(F)(F)F)c2ncsc2c1)c1n[nH]c(F)n1, C12H6F4N4O2S2**

30
O=C(OCSc1cc(C(F)(F)F)c2ncsc2c1)c1n[nH]c(F)n1 C12H6F4N4O2S2
H -3.606 -1.761 -0.301
N 4.588 -1.855 -0.145
H -0.392 -1.330 -2.623
C -4.735 2.289 1.076
C -1.373 1.319 0.574
C -2.992 -0.908 -0.045
N 4.311 0.216 0.526
C -2.769 1.416 0.688
H 4.460 1.118 0.942
F 6.330 -0.800 0.971
C 5.129 -0.846 0.461
C -1.612 -0.984 -0.148
S -0.901 -2.537 -0.612
C 3.361 -1.342 -0.461
C -3.556 0.293 0.386
H 0.398 -2.939 -2.529
H -5.483 3.018 1.346
N 3.143 -0.096 -0.077
F -0.710 2.928 2.157
C 2.313 -2.147 -1.132
O 2.343 -3.339 -1.249
C -0.512 2.507 0.905
H 0.271 0.046 0.104
N -3.468 2.542 1.078
C -0.804 0.127 0.174
S -5.221 0.689 0.609
O 1.318 -1.349 -1.567
F -0.762 3.538 0.092
F 0.789 2.219 0.787
C 0.140 -2.032 -1.990

Vibrational wavenumbers, cm⁻¹: 6, 17, 28, 40, 49, 64, 75, 97, 126, 143, 154, 176, 201, 207, 284, 309, 321, 330, 344, 352, 365, 380, 417, 444, 459, 513, 525, 529, 539, 549, 603, 617, 643, 681, 684, 709, 724, 730, 738, 768, 778, 798, 811, 826, 853, 880, 897, 902, 944, 966, 992, 1017, 1085, 1097, 1143, 1144, 1194, 1197, 1204, 1227, 1258, 1295, 1318, 1321, 1326, 1347, 1349, 1432, 1434, 1459, 1466, 1497, 1504, 1526, 1607, 1633, 1642, 1819, 3097, 3175, 3201, 3219, 3224, 3666
Zero-point energy: 5.003 eV
Entropy at 298.15 K (vibrations below 60 cm^-1 counted as 60): 626.1 J/(mol K)
Rotational constants (GHz): 0.354, 0.115, 0.090

**O=C(OCSc1cncnn1)c1nnco1, C7H5N5O3S**

21
O=C(OCSc1cncnn1)c1nnco1 C7H5N5O3S
N -2.111 3.082 -2.505
H -1.492 -0.301 2.351
O -1.280 0.224 0.357
C 2.504 -3.421 -0.898
C -2.089 4.049 -1.652
C -1.667 2.323 -0.553
C 1.450 -1.712 0.742
N 0.643 -2.466 0.015
O -1.175 2.009 1.737
N 1.185 -3.348 -0.833
H -1.205 -1.620 1.152
S 0.794 -0.547 1.888
C -1.346 1.524 0.653
O -1.815 3.657 -0.393
C 2.849 -1.824 0.636
C -0.950 -0.615 1.464
N -1.830 1.929 -1.771
N 3.387 -2.690 -0.193
H 2.902 -4.144 -1.594
H -2.260 5.094 -1.832
H 3.508 -1.202 1.228

Vibrational wavenumbers, cm⁻¹: 17, 28, 33, 64, 78, 121, 157, 184, 215, 273, 349, 377, 394, 442, 453, 475, 506, 636, 646, 666, 744, 770, 780, 796, 802, 874, 921, 959, 970, 986, 990, 995, 1013, 1015, 1064, 1153, 1158, 1179, 1189, 1221, 1271, 1312, 1351, 1398, 1404, 1425, 1455, 1536, 1545, 1576, 1597, 1805, 3112, 3172, 3198, 3218, 3301
Zero-point energy: 3.680 eV
Entropy at 298.15 K (vibrations below 60 cm^-1 counted as 60): 495.9 J/(mol K)
Rotational constants (GHz): 1.024, 0.233, 0.209

**O=C(OC[N+](=O)[O-])[C@@H]1C[C@@H]2C[C@@H](OC(F)(F)F)CC[C@@H]2CS1, C12H16F3NO5S**

38
O=C(OC[N+](=O)[O-])[C@@H]1C[C@@H]2C[C@@H](OC(F)(F)F)CC[C@@H]2CS1 C12H16F3NO5S
H 3.450 1.194 1.102
H 1.217 2.796 -2.186
C 0.083 4.493 -0.922
H -0.487 -1.247 2.255
C 1.159 2.407 -1.170
O -1.710 -3.286 0.029
H -1.805 -0.404 0.216
H 0.589 0.481 -1.820
H 2.105 2.275 1.411
H 3.112 -1.142 0.584
C -2.710 -4.240 -0.031
C 0.217 1.222 -1.106
C 1.506 0.286 0.889
H 3.191 2.902 -0.700
O -4.143 -2.386 0.185
O -1.965 -3.271 2.267
H -0.369 1.302 0.948
S 1.207 -2.448 1.016
N -4.076 -3.589 0.033
F -0.950 4.120 -1.692
H -0.586 -1.158 -0.789
C 2.538 2.031 -0.666
F 0.928 5.156 -1.724
H -2.662 -4.733 -0.994
O -5.009 -4.363 -0.081
C 2.067 -1.008 0.309
H 1.375 0.113 1.960
C 2.456 1.479 0.752
O 0.664 3.466 -0.302
C -1.444 -2.821 1.288
F -0.365 5.337 -0.009
H 2.950 1.285 -1.349
H -0.777 1.513 -1.445
H -2.688 -4.941 0.797
H 1.998 -1.033 -0.779
C 0.123 0.587 0.284
C -0.747 -0.674 0.176
C -0.443 -1.697 1.265

Vibrational wavenumbers, cm⁻¹: 14, 21, 28, 37, 48, 56, 73, 95, 115, 118, 154, 175, 188, 203, 275, 298, 322, 338, 346, 355, 370, 378, 444, 455, 475, 508, 516, 546, 573, 580, 592, 632, 656, 669, 696, 718, 747, 764, 772, 804, 840, 858, 878, 898, 910, 916, 926, 960, 984, 1012, 1049, 1055, 1065, 1095, 1099, 1112, 1114, 1154, 1162, 1173, 1177, 1189, 1204, 1238, 1245, 1261, 1274, 1277, 1291, 1304, 1307, 1329, 1332, 1355, 1370, 1375, 1381, 1384, 1391, 1399, 1411, 1413, 1415, 1433, 1475, 1477, 1486, 1491, 1497, 1504, 1640, 1820, 3026, 3031, 3041, 3043, 3045, 3049, 3053, 3084, 3087, 3090, 3092, 3099, 3101, 3105, 3124, 3205
Zero-point energy: 7.987 eV
Entropy at 298.15 K (vibrations below 60 cm^-1 counted as 60): 626.5 J/(mol K)
Rotational constants (GHz): 0.434, 0.116, 0.097

**O=C(OC[N+](=O)[O-])C1CCCC1, C7H11NO4**

23
O=C(OC[N+](=O)[O-])C1CCCC1 C7H11NO4
H 0.368 -0.984 -1.350
H -3.910 -0.290 -0.662
C -0.923 0.285 0.418
O -3.562 1.349 -2.570
C 0.980 -1.030 -0.452
H 0.920 1.104 1.882
H 1.335 -2.054 -0.337
H 3.211 0.822 1.259
C 2.164 -0.068 -0.458
H 2.969 -0.399 -1.111
O -2.005 -0.440 -0.029
N -2.679 0.733 -2.000
H 3.083 -0.934 1.283
C 1.212 0.064 1.749
H 1.838 0.919 -0.793
H -0.264 -1.512 1.279
C 0.189 -0.633 0.826
H 1.244 -0.403 2.731
H -3.197 1.251 -0.054
C -3.018 0.320 -0.583
C 2.559 -0.015 1.015
O -0.922 1.483 0.412
O -1.594 0.433 -2.455

Vibrational wavenumbers, cm⁻¹: 22, 38, 46, 74, 103, 191, 245, 295, 324, 352, 365, 541, 544, 569, 638, 665, 725, 768, 822, 838, 888, 917, 924, 930, 944, 964, 1032, 1053, 1096, 1113, 1145, 1177, 1180, 1198, 1229, 1268, 1294, 1305, 1319, 1346, 1356, 1361, 1381, 1401, 1418, 1474, 1494, 1498, 1502, 1520, 1639, 1821, 3043, 3050, 3059, 3073, 3098, 3108, 3112, 3122, 3123, 3128, 3203
Zero-point energy: 5.112 eV
Entropy at 298.15 K (vibrations below 60 cm^-1 counted as 60): 446.4 J/(mol K)
Rotational constants (GHz): 2.213, 0.530, 0.489